# Computed conformers (isolated molecules, atoms numbered as in the SMILES, hydrogens last, ±0.1 kcal/mol)

## NC(=O)c1ccnc(Cl)c1

conformer: shape, relative energy (kcal/mol)
1: H11-N1-C2-O3 -8°; N1-C2-C4-C5 -161°, 0.00
2: H11-N1-C2-O3 -8°; N1-C2-C4-C5 21°, 0.25

## O=[N+]([O-])c1ccc(/N=C/C=C/CCO)cc1

1: O1-N2-C4-C5 -180°; C6-C7-N8-C9 136°; N8-C9-C10-C11 180°; C10-C11-C12-C13 107°; C11-C12-C13-O14 -66°, 0.00
2: O1-N2-C4-C5 180°; C6-C7-N8-C9 47°; N8-C9-C10-C11 -179°; C10-C11-C12-C13 117°; C11-C12-C13-O14 175°, 0.81
3: O1-N2-C4-C5 -180°; C6-C7-N8-C9 137°; N8-C9-C10-C11 180°; C10-C11-C12-C13 -125°; C11-C12-C13-O14 58°, 0.95
4: O1-N2-C4-C5 2°; C6-C7-N8-C9 -47°; N8-C9-C10-C11 179°; C10-C11-C12-C13 114°; C11-C12-C13-O14 173°, 0.98
5: O1-N2-C4-C5 179°; C6-C7-N8-C9 93°; N8-C9-C10-C11 179°; C10-C11-C12-C13 121°; C11-C12-C13-O14 62°, 1.22

## O=C(O)[C@@H]1CC[C@H]1C(=O)OCCO

1: O1-C2-O3-H14 0°; O1-C2-C4-C5 101°; C6-C7-C8-O9 87°; C7-C8-O10-C11 -179°; C8-O10-C11-C12 -71°; hydrogen bond O13-H···O9 1.92 Å, 0.00
2: O1-C2-O3-H14 0°; O1-C2-C4-C5 -8°; C6-C7-C8-O9 65°; C7-C8-O10-C11 175°; C8-O10-C11-C12 70°; hydrogen bond O13-H···O9 1.93 Å, 0.26
3: O1-C2-O3-H14 1°; O1-C2-C4-C5 3°; C6-C7-C8-O9 -122°; C7-C8-O10-C11 -177°; C8-O10-C11-C12 -72°; hydrogen bond O13-H···O9 1.93 Å, 1.15
4: O1-C2-O3-H14 177°; O1-C2-C4-C5 -14°; C6-C7-C8-O9 142°; C7-C8-O10-C11 -180°; C8-O10-C11-C12 -174°; hydrogen bond O3-H···O9 1.92 Å, 1.71

## O=C(O)[C@H]1CC[C@H]1C(=O)OCCO

1: O1-C2-O3-H14 2°; O1-C2-C4-C5 -180°; C6-C7-C8-O9 15°; C7-C8-O10-C11 -174°; C8-O10-C11-C12 77°; hydrogen bond O13-H···O1 2.02 Å, 0.00
2: O1-C2-O3-H14 14°; O1-C2-C4-C5 139°; C6-C7-C8-O9 -32°; C7-C8-O10-C11 -173°; C8-O10-C11-C12 76°; hydrogen bond O3-H···O13 1.99 Å; hydrogen bond O13-H···O1 2.23 Å, 0.44
3: O1-C2-O3-H14 19°; O1-C2-C4-C5 140°; C6-C7-C8-O9 -20°; C7-C8-O10-C11 -176°; C8-O10-C11-C12 91°; hydrogen bond O3-H···O13 2.12 Å; hydrogen bond O13-H···O9 2.25 Å, 0.50
4: O1-C2-O3-H14 1°; O1-C2-C4-C5 -81°; C6-C7-C8-O9 -24°; C7-C8-O10-C11 -172°; C8-O10-C11-C12 -78°; hydrogen bond O13-H···O9 1.90 Å, 1.46
5: O1-C2-O3-H14 0°; O1-C2-C4-C5 -72°; C6-C7-C8-O9 154°; C7-C8-O10-C11 175°; C8-O10-C11-C12 73°; hydrogen bond O13-H···O9 1.90 Å, 1.75

## CC(C)c1c(/C=N\[C@@]2(Br)CSC[C@@H](C(C)(F)F)C2)ccc2c1CS2

1: C1-C2-C4-C5 95°; C4-C5-C6-N7 108°; C6-N7-C8-Br9 -33°; C12-C13-C14-C15 -59°; N7 on C8 equatorial; Br9 on C8 axial; C14 on C13 equatorial, 0.00
2: C1-C2-C4-C5 68°; C4-C5-C6-N7 117°; C6-N7-C8-Br9 93°; C12-C13-C14-C15 -177°; N7 on C8 equatorial; Br9 on C8 axial; C14 on C13 equatorial, 0.73
3: C1-C2-C4-C5 53°; C4-C5-C6-N7 -118°; C6-N7-C8-Br9 23°; C12-C13-C14-C15 -176°; N7 on C8 equatorial; Br9 on C8 axial; C14 on C13 equatorial, 0.94
4: C1-C2-C4-C5 -141°; C4-C5-C6-N7 105°; C6-N7-C8-Br9 88°; C12-C13-C14-C15 -173°, 1.30

## Nc1nc(Br)sc1[C@@H](O)S(N)(=O)=O

1: H14-N1-C2-N3 -10°; S6-C7-C8-O9 -15°; C7-C8-O9-H17 174°; C7-C8-S10-N11 -52°; C8-S10-N11-H18 -68°; hydrogen bond N1-H···O13 2.14 Å, 0.00
2: H14-N1-C2-N3 -2°; S6-C7-C8-O9 135°; C7-C8-O9-H17 33°; C7-C8-S10-N11 -177°; C8-S10-N11-H18 -73°; hydrogen bond N1-H···O13 2.11 Å, 0.46
3: H14-N1-C2-N3 -138°; S6-C7-C8-O9 -19°; C7-C8-O9-H17 173°; C7-C8-S10-N11 -53°; C8-S10-N11-H18 -119°; hydrogen bond N1-H···O13 2.17 Å, 0.81
4: H14-N1-C2-N3 -2°; S6-C7-C8-O9 135°; C7-C8-O9-H17 34°; C7-C8-S10-N11 178°; C8-S10-N11-H18 97°; hydrogen bond N1-H···O12 2.11 Å, 1.03